Bond strengths, calculated (isolated molecules, 298.15 K, from a machine-learned potential, ±0.5 kcal/mol):

**COC=NOC(=O)CCOC**

{"bond": "N-O", "radicals_formed": "COC=[N] + COCCC([O])=O", "bond_dissociation_enthalpy_kcal_per_mol": 53.3}
{"bond": "C-O", "radicals_formed": "methyl radical ([CH3]) + COCCC(=O)ON=C[O]", "bond_dissociation_enthalpy_kcal_per_mol": 67.6}
{"bond": "C-O", "radicals_formed": "COC=N[O] + COCC[C]=O", "bond_dissociation_enthalpy_kcal_per_mol": 80.3}
{"bond": "C-C", "radicals_formed": "[CH2]C(=O)ON=COC + [CH2]OC", "bond_dissociation_enthalpy_kcal_per_mol": 83.3}
{"bond": "C-O", "radicals_formed": "COC=NOC(=O)CC[O] + methyl radical ([CH3])", "bond_dissociation_enthalpy_kcal_per_mol": 84.3}
{"bond": "C-O", "radicals_formed": "[CH2]CC(=O)ON=COC + methoxy radical (C[O])", "bond_dissociation_enthalpy_kcal_per_mol": 86.0}
{"bond": "C-C", "radicals_formed": "COC=NO[C]=O + [CH2]COC", "bond_dissociation_enthalpy_kcal_per_mol": 92.1}
{"bond": "C-H", "radicals_formed": "CO[CH]CC(=O)ON=COC + hydrogen atom ([H])", "bond_dissociation_enthalpy_kcal_per_mol": 95.7}
{"bond": "C-H", "radicals_formed": "COC=NOC(=O)[CH]COC + hydrogen atom ([H])", "bond_dissociation_enthalpy_kcal_per_mol": 96.1}
{"bond": "C-H", "radicals_formed": "[CH2]OCCC(=O)ON=COC + hydrogen atom ([H])", "bond_dissociation_enthalpy_kcal_per_mol": 96.6}
{"bond": "C-O", "radicals_formed": "methoxy radical (C[O]) + [CH]=NOC(=O)CCOC", "bond_dissociation_enthalpy_kcal_per_mol": 100.2}
{"bond": "C-H", "radicals_formed": "[CH2]OC=NOC(=O)CCOC + hydrogen atom ([H])", "bond_dissociation_enthalpy_kcal_per_mol": 100.3}
{"bond": "C-H", "radicals_formed": "CO[C]=NOC(=O)CCOC + hydrogen atom ([H])", "bond_dissociation_enthalpy_kcal_per_mol": 108.2}

**O=C1OCC([SiH3])C1C(F)(F)F**

{"bond": "C-Si", "radicals_formed": "O=C1OC[CH]C1C(F)(F)F + [SiH3]", "bond_dissociation_enthalpy_kcal_per_mol": 83.2}
{"bond": "C-C", "radicals_formed": "O=C1[CH]C([SiH3])CO1 + F[C](F)F", "bond_dissociation_enthalpy_kcal_per_mol": 89.3}
{"bond": "Si-H", "radicals_formed": "O=C1OCC([SiH2])C1C(F)(F)F + hydrogen atom ([H])", "bond_dissociation_enthalpy_kcal_per_mol": 92.8}
{"bond": "C-H", "radicals_formed": "O=C1OC[C]([SiH3])C1C(F)(F)F + hydrogen atom ([H])", "bond_dissociation_enthalpy_kcal_per_mol": 94.2}
{"bond": "C-H", "radicals_formed": "O=C1OCC([SiH3])[C]1C(F)(F)F + hydrogen atom ([H])", "bond_dissociation_enthalpy_kcal_per_mol": 94.7}
{"bond": "C-H", "radicals_formed": "O=C1O[CH]C([SiH3])C1C(F)(F)F + hydrogen atom ([H])", "bond_dissociation_enthalpy_kcal_per_mol": 96.7}
{"bond": "C-F", "radicals_formed": "O=C1OCC([SiH3])C1[C](F)F + fluorine atom ([F])", "bond_dissociation_enthalpy_kcal_per_mol": 126.2}

**SC#CCS**

{"bond": "C-S", "radicals_formed": "[CH2]C#CS + sulfanyl radical ([SH])", "bond_dissociation_enthalpy_kcal_per_mol": 59.7}
{"bond": "S-H", "radicals_formed": "[S]C#CCS + hydrogen atom ([H])", "bond_dissociation_enthalpy_kcal_per_mol": 75.8}
{"bond": "C-H", "radicals_formed": "SC#C[CH]S + hydrogen atom ([H])", "bond_dissociation_enthalpy_kcal_per_mol": 82.4}
{"bond": "S-H", "radicals_formed": "[S]CC#CS + hydrogen atom ([H])", "bond_dissociation_enthalpy_kcal_per_mol": 87.7}
{"bond": "C-S", "radicals_formed": "sulfanyl radical ([SH]) + [C]#CCS", "bond_dissociation_enthalpy_kcal_per_mol": 107.9}
{"bond": "C-C", "radicals_formed": "[C]#CS + [CH2]S", "bond_dissociation_enthalpy_kcal_per_mol": 108.0}

**NCC(=O)C=CC(O)CCl**

{"bond": "C-C", "radicals_formed": "NCC(=O)C=C[CH]O + [CH2]Cl", "bond_dissociation_enthalpy_kcal_per_mol": 67.3}
{"bond": "C-H", "radicals_formed": "NCC(=O)C=C[C](O)CCl + hydrogen atom ([H])", "bond_dissociation_enthalpy_kcal_per_mol": 69.7}
{"bond": "C-H", "radicals_formed": "N[CH]C(=O)C=CC(O)CCl + hydrogen atom ([H])", "bond_dissociation_enthalpy_kcal_per_mol": 74.3}
{"bond": "C-C", "radicals_formed": "[CH2]N + O=[C]C=CC(O)CCl", "bond_dissociation_enthalpy_kcal_per_mol": 77.6}
{"bond": "C-O", "radicals_formed": "NCC(=O)C=C[CH]CCl + hydroxyl radical ([OH])", "bond_dissociation_enthalpy_kcal_per_mol": 80.8}
{"bond": "C-N", "radicals_formed": "amino radical ([NH2]) + [CH2]C(=O)C=CC(O)CCl", "bond_dissociation_enthalpy_kcal_per_mol": 82.0}
{"bond": "C-Cl", "radicals_formed": "[CH2]C(O)C=CC(=O)CN + chlorine atom ([Cl])", "bond_dissociation_enthalpy_kcal_per_mol": 86.3}
{"bond": "C-C", "radicals_formed": "[CH]=CC(=O)CN + O[CH]CCl", "bond_dissociation_enthalpy_kcal_per_mol": 96.6}
{"bond": "C-C", "radicals_formed": "NC[C]=O + [CH]=CC(O)CCl", "bond_dissociation_enthalpy_kcal_per_mol": 96.7}
{"bond": "C-H", "radicals_formed": "NCC(=O)C=CC(O)[CH]Cl + hydrogen atom ([H])", "bond_dissociation_enthalpy_kcal_per_mol": 99.7}
{"bond": "N-H", "radicals_formed": "[NH]CC(=O)C=CC(O)CCl + hydrogen atom ([H])", "bond_dissociation_enthalpy_kcal_per_mol": 100.3}
{"bond": "C-H", "radicals_formed": "NCC(=O)C=[C]C(O)CCl + hydrogen atom ([H])", "bond_dissociation_enthalpy_kcal_per_mol": 108.2}
{"bond": "C-H", "radicals_formed": "NCC(=O)[C]=CC(O)CCl + hydrogen atom ([H])", "bond_dissociation_enthalpy_kcal_per_mol": 110.0}
{"bond": "O-H", "radicals_formed": "NCC(=O)C=CC([O])CCl + hydrogen atom ([H])", "bond_dissociation_enthalpy_kcal_per_mol": 110.1}

**COCC(=O)N=Cc1ccccc1**

{"bond": "C-C", "radicals_formed": "[CH2]OC + O=[C]N=Cc1ccccc1", "bond_dissociation_enthalpy_kcal_per_mol": 60.9}
{"bond": "C-N", "radicals_formed": "COC[C]=O + [N]=Cc1ccccc1", "bond_dissociation_enthalpy_kcal_per_mol": 78.1}
{"bond": "C-O", "radicals_formed": "methoxy radical (C[O]) + [CH2]C(=O)N=Cc1ccccc1", "bond_dissociation_enthalpy_kcal_per_mol": 78.2}
{"bond": "C-H", "radicals_formed": "CO[CH]C(=O)N=Cc1ccccc1 + hydrogen atom ([H])", "bond_dissociation_enthalpy_kcal_per_mol": 83.4}
{"bond": "C-O", "radicals_formed": "methyl radical ([CH3]) + [O]CC(=O)N=Cc1ccccc1", "bond_dissociation_enthalpy_kcal_per_mol": 84.6}
{"bond": "C-H", "radicals_formed": "[CH2]OCC(=O)N=Cc1ccccc1 + hydrogen atom ([H])", "bond_dissociation_enthalpy_kcal_per_mol": 97.0}
{"bond": "C-H", "radicals_formed": "COCC(=O)N=[C]c1ccccc1 + hydrogen atom ([H])", "bond_dissociation_enthalpy_kcal_per_mol": 99.6}
{"bond": "C-C", "radicals_formed": "[CH]=NC(=O)COC + phenyl radical ([c]1ccccc1)", "bond_dissociation_enthalpy_kcal_per_mol": 108.5}
{"bond": "C-H", "radicals_formed": "COCC(=O)N=Cc1cc[c]cc1 + hydrogen atom ([H])", "bond_dissociation_enthalpy_kcal_per_mol": 112.9}
{"bond": "C-H", "radicals_formed": "COCC(=O)N=Cc1c[c]ccc1 + hydrogen atom ([H])", "bond_dissociation_enthalpy_kcal_per_mol": 112.9}
{"bond": "C-H", "radicals_formed": "COCC(=O)N=Cc1[c]cccc1 + hydrogen atom ([H])", "bond_dissociation_enthalpy_kcal_per_mol": 113.4}

**CC(C#N)CN**

{"bond": "C-C", "radicals_formed": "C[CH]C#N + [CH2]N", "bond_dissociation_enthalpy_kcal_per_mol": 75.0}
{"bond": "C-C", "radicals_formed": "methyl radical ([CH3]) + N#C[CH]CN", "bond_dissociation_enthalpy_kcal_per_mol": 82.8}
{"bond": "C-N", "radicals_formed": "[CH2]C(C)C#N + amino radical ([NH2])", "bond_dissociation_enthalpy_kcal_per_mol": 87.9}
{"bond": "C-H", "radicals_formed": "C[C](C#N)CN + hydrogen atom ([H])", "bond_dissociation_enthalpy_kcal_per_mol": 90.6}
{"bond": "C-H", "radicals_formed": "CC(C#N)[CH]N + hydrogen atom ([H])", "bond_dissociation_enthalpy_kcal_per_mol": 92.8}
{"bond": "N-H", "radicals_formed": "CC(C#N)C[NH] + hydrogen atom ([H])", "bond_dissociation_enthalpy_kcal_per_mol": 100.4}
{"bond": "C-H", "radicals_formed": "[CH2]C(C#N)CN + hydrogen atom ([H])", "bond_dissociation_enthalpy_kcal_per_mol": 102.9}
{"bond": "C-C", "radicals_formed": "C[CH]CN + [C]#N", "bond_dissociation_enthalpy_kcal_per_mol": 120.8}

**CSC(CCN)CCBr**

{"bond": "C-Br", "radicals_formed": "[CH2]CC(CCN)SC + bromine atom ([Br])", "bond_dissociation_enthalpy_kcal_per_mol": 71.2}
{"bond": "C-S", "radicals_formed": "C[S] + NCC[CH]CCBr", "bond_dissociation_enthalpy_kcal_per_mol": 72.0}
{"bond": "C-S", "radicals_formed": "methyl radical ([CH3]) + NCCC([S])CCBr", "bond_dissociation_enthalpy_kcal_per_mol": 73.3}
{"bond": "C-C", "radicals_formed": "CS[CH]CCN + [CH2]CBr", "bond_dissociation_enthalpy_kcal_per_mol": 79.3}
{"bond": "C-C", "radicals_formed": "[CH2]C(CCBr)SC + [CH2]N", "bond_dissociation_enthalpy_kcal_per_mol": 81.0}
{"bond": "C-C", "radicals_formed": "CS[CH]CCBr + [CH2]CN", "bond_dissociation_enthalpy_kcal_per_mol": 81.8}
{"bond": "C-N", "radicals_formed": "[CH2]CC(CCBr)SC + amino radical ([NH2])", "bond_dissociation_enthalpy_kcal_per_mol": 85.0}
{"bond": "C-C", "radicals_formed": "[CH2]C(CCN)SC + [CH2]Br", "bond_dissociation_enthalpy_kcal_per_mol": 88.8}
{"bond": "C-H", "radicals_formed": "CSC(C[CH]N)CCBr + hydrogen atom ([H])", "bond_dissociation_enthalpy_kcal_per_mol": 91.4}
{"bond": "C-H", "radicals_formed": "CS[C](CCN)CCBr + hydrogen atom ([H])", "bond_dissociation_enthalpy_kcal_per_mol": 91.5}
{"bond": "C-H", "radicals_formed": "[CH2]SC(CCN)CCBr + hydrogen atom ([H])", "bond_dissociation_enthalpy_kcal_per_mol": 93.4}
{"bond": "C-H", "radicals_formed": "CSC([CH]CBr)CCN + hydrogen atom ([H])", "bond_dissociation_enthalpy_kcal_per_mol": 94.8}
{"bond": "C-H", "radicals_formed": "CSC([CH]CN)CCBr + hydrogen atom ([H])", "bond_dissociation_enthalpy_kcal_per_mol": 97.7}
{"bond": "C-H", "radicals_formed": "CSC(C[CH]Br)CCN + hydrogen atom ([H])", "bond_dissociation_enthalpy_kcal_per_mol": 98.8}
{"bond": "N-H", "radicals_formed": "CSC(CC[NH])CCBr + hydrogen atom ([H])", "bond_dissociation_enthalpy_kcal_per_mol": 99.2}